## Reaction energies, calculated (isolated molecules, 298.15 K, ±0.7 kcal/mol)

reaction: type; reaction enthalpy (kcal/mol)
C=C(C)C=NCOC(C)=O + 1,3-butadiene, C=CC=C ⇌ CC(=O)OCN=CC1(C)CC=CCC1: Diels-Alder reaction with 1,3-butadiene; -35.0
C=C(C)C=NCOC(C)=O + chlorine, ClCl ⇌ C=C(C)C=NC(Cl)OC(C)=O + hydrogen chloride, Cl: chlorination of a saturated carbon; -29.1
C=C(C)CN=CS(C)=O + hydrogen chloride, Cl ⇌ CS(=O)C=NCC(C)(C)Cl: addition of hydrogen chloride to the C=C bond; -18.7
C=C(C)CN=CS(C)=O + 1,3-butadiene, C=CC=C ⇌ CS(=O)C=NCC1(C)CC=CCC1: Diels-Alder reaction with 1,3-butadiene; -40.2